Reaction thermochemistry, calculated (gas phase, 298.15 K, ±3 kJ/mol):

{"reaction": "O=C(O)C=Cc1ccco1 + ClCl ⇌ O=C(O)C=Cc1occc1Cl + Cl", "heat_of_reaction_kj_per_mol": -109.6}
{"reaction": "O=C(O)C=Cc1ccco1 + BrBr ⇌ O=C(O)C(Br)C(Br)c1ccco1", "heat_of_reaction_kj_per_mol": -75.2}
{"reaction": "O=C(O)C=Cc1ccco1 + O ⇌ O=C(O)C(O)Cc1ccco1", "heat_of_reaction_kj_per_mol": -20.8}
{"reaction": "O=C(O)C=Cc1ccco1 + O[N+](=O)[O-] ⇌ O=C(O)C=Cc1occc1[N+](=O)[O-] + O", "heat_of_reaction_kj_per_mol": -106.3}